**Bond strengths, calculated (isolated molecules, 298.15 K, ±0.02 eV)**

C#CC1CC(=O)OC1=O

bond,radicals formed,bond dissociation enthalpy (eV)
C-H,C#C[C]1CC(=O)OC1=O + [H] (hydrogen atom),3.567
C-H,C#CC1[CH]C(=O)OC1=O + [H] (hydrogen atom),4.173
C-C,[C]#C + O=C1[CH]CC(=O)O1,4.982
C-H,[C]#CC1CC(=O)OC1=O + [H] (hydrogen atom),5.822

O=C(O)CCCC(Br)Br

bond,radicals formed,bond dissociation enthalpy (eV)
C-Br,O=C(O)CCC[CH]Br + [Br] (bromine atom),2.863
C-C,[CH2]C(=O)O + [CH2]CC(Br)Br,3.759
C-C,[CH2]CC(=O)O + [CH2]C(Br)Br,3.868
C-C,[CH2]CCC(=O)O + Br[CH]Br,3.871
C-C,O=[C]O + [CH2]CCC(Br)Br,4.035
C-H,O=C(O)[CH]CCC(Br)Br + [H] (hydrogen atom),4.105
C-H,O=C(O)CCC[C](Br)Br + [H] (hydrogen atom),4.149
C-H,O=C(O)CC[CH]C(Br)Br + [H] (hydrogen atom),4.218
C-H,O=C(O)C[CH]CC(Br)Br + [H] (hydrogen atom),4.307
C-O,O=[C]CCCC(Br)Br + [OH] (hydroxyl radical),4.770
O-H,[O]C(=O)CCCC(Br)Br + [H] (hydrogen atom),4.788

CC(=O)NCC(=O)NCN(C)C

bond,radicals formed,bond dissociation enthalpy (eV)
C-N,[CH2]NC(=O)CNC(C)=O + C[N]C,3.285
C-N,C[N]CNC(=O)CNC(C)=O + [CH3] (methyl radical),3.509
C-C,[CH2]NC(C)=O + CN(C)CN[C]=O,3.614
C-H,CC(=O)N[CH]C(=O)NCN(C)C + [H] (hydrogen atom),3.735
C-C,[CH3] (methyl radical) + CN(C)CNC(=O)CN[C]=O,3.936
C-H,CC(=O)NCC(=O)N[CH]N(C)C + [H] (hydrogen atom),3.997
C-H,[CH2]N(C)CNC(=O)CNC(C)=O + [H] (hydrogen atom),4.024
C-N,CC(=O)NCC([NH])=O + [CH2]N(C)C,4.029
C-N,CC([NH])=O + [CH2]C(=O)NCN(C)C,4.110
C-N,C[C]=O (acetyl radical) + CN(C)CNC(=O)C[NH],4.186
C-H,[CH2]C(=O)NCC(=O)NCN(C)C + [H] (hydrogen atom),4.292
C-N,CC(=O)NC[C]=O + CN(C)C[NH],4.380
N-H,CC(=O)[N]CC(=O)NCN(C)C + [H] (hydrogen atom),4.705
N-H,CC(=O)NCC(=O)[N]CN(C)C + [H] (hydrogen atom),4.745

CC(C)(C)CSSCS

bond,radicals formed,bond dissociation enthalpy (eV)
C-S,CC(C)(C)CS[S] + [CH2]S,2.263
C-S,[CH2]C(C)(C)C + [S]SCS,2.589
S-S,CC(C)(C)C[S] + [S]CS,2.807
C-S,[CH2]SSCC(C)(C)C + [SH] (sulfanyl radical),2.965
C-C,C[C](C)C (tert-butyl radical) + [CH2]SSCS,3.529
C-C,[CH3] (methyl radical) + C[C](C)CSSCS,3.679
S-H,CC(C)(C)CSSC[S] + [H] (hydrogen atom),3.738
C-H,CC(C)(C)CSS[CH]S + [H] (hydrogen atom),3.831
C-H,CC(C)(C)[CH]SSCS + [H] (hydrogen atom),4.102
C-H,[CH2]C(C)(C)CSSCS + [H] (hydrogen atom),4.424